# Conformers of CC(C)C(=O)/C=C/[C@@H](O)CCl (computed, isolated molecules, atoms numbered as in the SMILES, hydrogens last, machine-learned potential, ±0.1 kcal/mol)

conformer	shape	energy above the lowest (kcal/mol)
1	C1-C2-C4-O5 -15°; C2-C4-C6-C7 179°; C6-C7-C8-O9 -3°; C7-C8-O9-H22 175°; C7-C8-C10-Cl11 178°	0.00
2	C1-C2-C4-O5 -16°; C2-C4-C6-C7 179°; C6-C7-C8-O9 5°; C7-C8-O9-H22 72°; C7-C8-C10-Cl11 -67°	0.78
3	C1-C2-C4-O5 115°; C2-C4-C6-C7 -176°; C6-C7-C8-O9 -2°; C7-C8-O9-H22 176°; C7-C8-C10-Cl11 177°	0.87
4	C1-C2-C4-O5 22°; C2-C4-C6-C7 7°; C6-C7-C8-O9 138°; C7-C8-O9-H22 172°; C7-C8-C10-Cl11 -177°	1.19
5	C1-C2-C4-O5 -13°; C2-C4-C6-C7 171°; C6-C7-C8-O9 132°; C7-C8-O9-H22 172°; C7-C8-C10-Cl11 -178°	1.38